## Heats of reaction (calculated, isolated molecules, 298.15 K, ±0.6 kcal/mol)

reaction: reaction enthalpy (kcal/mol), Gibbs energy of reaction (kcal/mol)
- CS(=O)C1OOC(Cl)O1 + Cl (hydrogen chloride) ⇌ CS(=O)C1OCOO1 + ClCl (chlorine): 31.0, 30.5
- CS(=O)C1(Cl)OCOO1 + Cl (hydrogen chloride) ⇌ CS(=O)C1OCOO1 + ClCl (chlorine): 31.1, 30.3
- CC(C=O)c1cc([N+](=O)[O-])co1 + O (water) ⇌ CC(C=O)c1ccco1 + O[N+](=O)[O-] (nitric acid): 26.8, 25.5
- COC(O)C(C)c1ccco1 ⇌ CC(C=O)c1ccco1 + CO (methanol): 13.2, -0.2
- CC(c1ccco1)C(O)O ⇌ CC(C=O)c1ccco1 + O (water): 8.2, -3.7
- CC(C=O)c1cc(Cl)co1 + Cl (hydrogen chloride) ⇌ CC(C=O)c1ccco1 + ClCl (chlorine): 25.9, 25.4
- CC(Cl)(C=O)c1ccco1 + Cl (hydrogen chloride) ⇌ CC(C=O)c1ccco1 + ClCl (chlorine): 28.6, 27.7
- CC(C=O)c1ccc(Cl)o1 + Cl (hydrogen chloride) ⇌ CC(C=O)c1ccco1 + ClCl (chlorine): 26.4, 25.8
- CN=CC(C)c1ccco1 + O (water) ⇌ CC(C=O)c1ccco1 + CN (methylamine): 4.9, 3.6
- CC(C=O)c1occc1[N+](=O)[O-] + O (water) ⇌ CC(C=O)c1ccco1 + O[N+](=O)[O-] (nitric acid): 27.2, 25.6
- CC(O)(O)c1ccno1 ⇌ CC(=O)c1ccno1 + O (water): 3.4, -8.4
- O=C(CCl)c1ccno1 + Cl (hydrogen chloride) ⇌ CC(=O)c1ccno1 + ClCl (chlorine): 22.9, 22.4
- CC (ethane) + O=Cc1ccno1 ⇌ CC(=O)c1ccno1 + C (methane): -11.0, -10.6
- CC(=O)c1cc(Cl)no1 + Cl (hydrogen chloride) ⇌ CC(=O)c1ccno1 + ClCl (chlorine): 25.6, 25.2
- CC(=O)c1oncc1[N+](=O)[O-] + O (water) ⇌ CC(=O)c1ccno1 + O[N+](=O)[O-] (nitric acid): 17.7, 16.4
- COC(C)(O)c1ccno1 ⇌ CC(=O)c1ccno1 + CO (methanol): 8.1, -5.1
- CC(=O)c1cc([N+](=O)[O-])no1 + O (water) ⇌ CC(=O)c1ccno1 + O[N+](=O)[O-] (nitric acid): 20.1, 19.0
- CN=C(C)c1ccno1 + O (water) ⇌ CC(=O)c1ccno1 + CN (methylamine): 0.5, -1.5
- CCCl (chloroethane) + NC=S ⇌ NC(=S)CCl + C (methane): -6.5, -4.6
- NC(=S)CO + Cl (hydrogen chloride) ⇌ NC(=S)CCl + O (water): -4.2, -4.9
- NC(=S)C(Cl)Cl + Cl (hydrogen chloride) ⇌ NC(=S)CCl + ClCl (chlorine): 23.6, 23.0
- O=S(C=[O+][O-])CCl + Cl (hydrogen chloride) ⇌ CS(=O)C=[O+][O-] + ClCl (chlorine): 18.7, 18.7
- C=CC(N)O + CC(=O)C=O ⇌ NC(O)C=CC(=O)C=O + C (methane): -4.7, -1.7
- NC(O)C=CC(=O)CO ⇌ NC(O)C=CC(=O)C=O + [H][H] (hydrogen): 24.1, 15.9
- NC(O)C=CC(=O)C=NO + O (water) ⇌ NC(O)C=CC(=O)C=O + NO (hydroxylamine): 16.8, 15.9
- NC(O)C(O)CC(=O)C=O ⇌ NC(O)C=CC(=O)C=O + O (water): 12.9, 1.2
- NC(O)C=CC(O)(O)C=O ⇌ NC(O)C=CC(=O)C=O + O (water): 6.0, -4.8
- N#CC(O)(C=O)C=CC(N)O ⇌ NC(O)C=CC(=O)C=O + C#N (hydrogen cyanide): 11.0, 0.3
- COC(O)(C=O)C=CC(N)O ⇌ NC(O)C=CC(=O)C=O + CO (methanol): 9.9, -2.3
- COC(O)C(=O)C=CC(N)O ⇌ NC(O)C=CC(=O)C=O + CO (methanol): 15.3, 2.9